Computed electron affinities of radicals (isolated molecules, 298.15 K, from a machine-learned potential, ±2 kJ/mol)

| radical | anion | electron affinity (kJ/mol) |
| --- | --- | --- |
| CN(C)CC(=O)CC[NH] | CN(C)CC(=O)CC[NH-] | 119 |
| CN(C)[CH]C(=O)CCN | CN(C)[CH-]C(=O)CCN | 130 |
| CN(C)CC(=O)[CH]CN | CN(C)CC(=O)[CH-]CN | 190 |